Enthalpies of homolysis, computed (gas phase, 298.15 K, from a machine-learned potential, ±0.5 kcal/mol)

CSC=COS(=O)(=O)O

| bond | radicals formed | enthalpy of homolysis (kcal/mol) |
| --- | --- | --- |
| C-H | CSC=[C]OS(=O)(=O)O + hydrogen atom, [H] | 109.5 |
| C-H | CS[C]=COS(=O)(=O)O + hydrogen atom, [H] | 103.4 |
| C-O | [CH]=CSC + [O]S(=O)(=O)O | 100.8 |
| C-H | [CH2]SC=COS(=O)(=O)O + hydrogen atom, [H] | 95.0 |
| O-S | CSC=CO[S](=O)=O + hydroxyl radical, [OH] | 92.6 |
| C-S | C[S] + [CH]=COS(=O)(=O)O | 88.3 |
| O-H | CSC=COS([O])(=O)=O + hydrogen atom, [H] | 81.6 |
| C-S | methyl radical, [CH3] + O=S(=O)(O)OC=C[S] | 66.9 |
| O-S | CSC=C[O] + O=[S](=O)O | 50.2 |

N#Cc1coc(CO)n1

| bond | radicals formed | enthalpy of homolysis (kcal/mol) |
| --- | --- | --- |
| C-C | [C]#N + OCc1n[c]co1 | 137.1 |
| C-H | N#Cc1[c]oc(CO)n1 + hydrogen atom, [H] | 123.0 |
| C-C | N#Cc1co[c]n1 + [CH2]O | 109.4 |
| O-H | N#Cc1coc(C[O])n1 + hydrogen atom, [H] | 107.6 |
| C-H | N#Cc1coc([CH]O)n1 + hydrogen atom, [H] | 81.5 |
| C-O | [CH2]c1nc(C#N)co1 + hydroxyl radical, [OH] | 81.2 |

CNC(=O)C(C)N

| bond | radicals formed | enthalpy of homolysis (kcal/mol) |
| --- | --- | --- |
| N-H | C[N]C(=O)C(C)N + hydrogen atom, [H] | 109.1 |
| C-H | [CH2]C(N)C(=O)NC + hydrogen atom, [H] | 102.2 |
| N-H | CNC(=O)C(C)[NH] + hydrogen atom, [H] | 100.4 |
| C-N | C[NH] + CC(N)[C]=O | 97.8 |
| C-N | methyl radical, [CH3] + CC(N)C([NH])=O | 96.7 |
| C-H | [CH2]NC(=O)C(C)N + hydrogen atom, [H] | 93.1 |
| C-H | CNC(=O)[C](C)N + hydrogen atom, [H] | 85.3 |
| C-C | CN[C]=O + C[CH]N | 82.6 |
| C-N | C[CH]C(=O)NC + amino radical, [NH2] | 82.4 |
| C-C | CNC(=O)[CH]N + methyl radical, [CH3] | 74.4 |

CCCSC

| bond | radicals formed | enthalpy of homolysis (kcal/mol) |
| --- | --- | --- |
| C-H | [CH2]CCSC + hydrogen atom, [H] | 101.4 |
| C-H | C[CH]CSC + hydrogen atom, [H] | 97.2 |
| C-H | [CH2]SCCC + hydrogen atom, [H] | 93.2 |
| C-H | CC[CH]SC + hydrogen atom, [H] | 92.8 |
| C-C | methyl radical, [CH3] + [CH2]CSC | 88.5 |
| C-C | ethyl radical, [CH2]C + [CH2]SC | 81.0 |
| C-S | CCC[S] + methyl radical, [CH3] | 73.0 |
| C-S | [CH2]CC + C[S] | 72.6 |

Cc1cccnc1C

| bond | radicals formed | enthalpy of homolysis (kcal/mol) |
| --- | --- | --- |
| C-H | Cc1c[c]cnc1C + hydrogen atom, [H] | 113.2 |
| C-H | Cc1[c]ccnc1C + hydrogen atom, [H] | 111.8 |
| C-H | Cc1cc[c]nc1C + hydrogen atom, [H] | 107.4 |
| C-C | methyl radical, [CH3] + Cc1[c]cccn1 | 103.5 |
| C-C | Cc1[c]nccc1 + methyl radical, [CH3] | 99.4 |
| C-H | [CH2]c1ncccc1C + hydrogen atom, [H] | 90.8 |
| C-H | [CH2]c1cccnc1C + hydrogen atom, [H] | 89.9 |

FC=CCBr

| bond | radicals formed | enthalpy of homolysis (kcal/mol) |
| --- | --- | --- |
| C-F | fluorine atom, [F] + [CH]=CCBr | 124.1 |
| C-H | F[C]=CCBr + hydrogen atom, [H] | 113.6 |
| C-H | FC=[C]CBr + hydrogen atom, [H] | 111.4 |
| C-C | [CH]=CF + [CH2]Br | 103.8 |
| C-H | FC=C[CH]Br + hydrogen atom, [H] | 86.4 |
| C-Br | [CH2]C=CF + bromine atom, [Br] | 55.5 |

C#CCCCCN=[N+]=[N-]

| bond | radicals formed | enthalpy of homolysis (kcal/mol) |
| --- | --- | --- |
| C-H | [C]#CCCCCN=[N+]=[N-] + hydrogen atom, [H] | 133.1 |
| C-C | [C]#C + [CH2]CCCN=[N+]=[N-] | 125.5 |
| C-H | C#CC[CH]CCN=[N+]=[N-] + hydrogen atom, [H] | 100.1 |
| C-H | C#CCC[CH]CN=[N+]=[N-] + hydrogen atom, [H] | 99.7 |
| C-C | C#CC[CH2] + [CH2]CN=[N+]=[N-] | 91.5 |
| C-H | C#CCCC[CH]N=[N+]=[N-] + hydrogen atom, [H] | 91.1 |
| C-H | C#C[CH]CCCN=[N+]=[N-] + hydrogen atom, [H] | 88.8 |
| C-C | C#CCC[CH2] + [CH2]N=[N+]=[N-] | 81.8 |
| C-C | C#C[CH2] + [CH2]CCN=[N+]=[N-] | 79.2 |
| C-N | C#CCCC[CH2] + [N]=[N+]=[N-] | 72.7 |

C=CCC=CC(=O)CO

| bond | radicals formed | enthalpy of homolysis (kcal/mol) |
| --- | --- | --- |
| C-H | [CH]=CCC=CC(=O)CO + hydrogen atom, [H] | 111.4 |
| C-H | C=CCC=[C]C(=O)CO + hydrogen atom, [H] | 110.1 |
| O-H | C=CCC=CC(=O)C[O] + hydrogen atom, [H] | 108.5 |
| C-H | C=[C]CC=CC(=O)CO + hydrogen atom, [H] | 108.3 |
| C-H | C=CC[C]=CC(=O)CO + hydrogen atom, [H] | 107.9 |
| C-C | [CH]=CCC=C + O=[C]CO | 100.0 |
| C-O | [CH2]C(=O)C=CCC=C + hydroxyl radical, [OH] | 91.1 |
| C-C | allyl radical, [CH2]C=C + [CH]=CC(=O)CO | 87.3 |
| C-C | vinyl radical, [CH]=C + [CH2]C=CC(=O)CO | 83.1 |
| C-C | C=CCC=C[C]=O + [CH2]O | 82.3 |
| C-H | C=CCC=CC(=O)[CH]O + hydrogen atom, [H] | 80.0 |
| C-H | C=C[CH]C=CC(=O)CO + hydrogen atom, [H] | 73.3 |